Reaction energies (calculated, gas phase, 298.15 K, ±0.03 eV)

reaction,ΔH (eV)
OCc1coc(S)n1 + C → CO + Cc1coc(S)n1,0.183
OCc1coc(S)n1 + ClCl → OCc1nc(S)oc1Cl + Cl,-1.089
OCc1coc(S)n1 + O[N+](=O)[O-] → O=[N+]([O-])c1oc(S)nc1CO + O,-1.018
OCc1coc(S)n1 + ClCl → OC(Cl)c1coc(S)n1 + Cl,-1.394
OCc1nc(Br)co1 → O=Cc1nc(Br)co1 + [H][H],0.870
OCc1nc(Br)co1 + O[N+](=O)[O-] → O=[N+]([O-])c1oc(CO)nc1Br + O,-0.858
OCc1nc(Br)co1 + ClCl → OC(Cl)c1nc(Br)co1 + Cl,-1.327
OCc1nc(Br)co1 + C → CO + Cc1nc(Br)co1,0.128
OCc1nc(Cl)co1 + ClCl → OC(Cl)c1nc(Cl)co1 + Cl,-1.327
OCc1nc(Cl)co1 + O[N+](=O)[O-] → O=[N+]([O-])c1oc(CO)nc1Cl + O,-0.857
OCc1nc(Cl)co1 + ClCl → OCc1nc(Cl)c(Cl)o1 + Cl,-1.064
OCc1nc(Cl)co1 + C → CO + Cc1nc(Cl)co1,0.127